# Computed electron affinities of radicals (isolated molecules, 298.15 K, from a machine-learned potential, ±0.02 eV)

radical	anion	electron affinity (eV)
[CH2]C(=O)OC1CCC(=O)C(Br)C1	[CH2-]C(=O)OC1CCC(=O)C(Br)C1	2.111
CC(=O)OC1CCC(=O)[C](Br)C1	CC(=O)OC1CCC(=O)[C-](Br)C1	2.206
CC(=O)OC1C[CH]C(=O)C(Br)C1	CC(=O)OC1C[CH-]C(=O)C(Br)C1	2.235
[CH2]S(=O)(=O)c1ccc2ccccc2c1	[CH2-]S(=O)(=O)c1ccc2ccccc2c1	2.457